**Reaction energies, calculated (gas phase, 298.15 K, from a machine-learned potential, ±2 kJ/mol)**

reaction                                                                                   type                                                             ΔH (kJ/mol)  Gibbs energy of reaction (kJ/mol)  log10 K
NC(Cl)C1CCCC1 + hydrogen bromide (Br) ⇌ NC(Br)C1CCCC1 + hydrogen chloride (Cl)             reverse of the exchange of bromine for chlorine                  -10          -7                                 1.2
NC(N)C1CCCC1 + hydrogen bromide (Br) ⇌ NC(Br)C1CCCC1 + ammonia (N)                         reverse of the exchange of bromine for amino                     -31          -30                                5.3
NC=C1CCCC1 + hydrogen bromide (Br) ⇌ NC(Br)C1CCCC1                                         reverse of the loss of hydrogen bromide                          -70          -23                                4.1
methylcyclopentane (CC1CCCC1) + NCBr ⇌ NC(Br)C1CCCC1 + methane (C)                         reverse of the exchange of groups with methane                   -29          -17                                3.0
NC(Cl)(Br)C1CCCC1 + hydrogen chloride (Cl) ⇌ NC(Br)C1CCCC1 + chlorine (ClCl)               reverse of the chlorination of a saturated carbon                115          111                                -19.5
NC(Br)C1CCC(Cl)C1 + hydrogen chloride (Cl) ⇌ NC(Br)C1CCCC1 + chlorine (ClCl)               reverse of the chlorination of a saturated carbon                136          133                                -23.3
CC(C)CCC1CCC1 ⇌ C1CC(CCC2CC2)C1 + hydrogen ([H][H])                                        reverse of the opening of the three-membered ring with hydrogen  156          122                                -21.4
CCCCCCC1CC1 ⇌ C1CC(CCC2CC2)C1 + hydrogen ([H][H])                                          reverse of the opening of the four-membered ring with hydrogen   139          109                                -19.1
methylcyclopropane (CC1CC1) + ethylcyclobutane (CCC1CCC1) ⇌ C1CC(CCC2CC2)C1 + methane (C)  reverse of the exchange of groups with methane                   -13          -5                                 0.9
CCC(C)CCC1CC1 ⇌ C1CC(CCC2CC2)C1 + hydrogen ([H][H])                                        reverse of the opening of the four-membered ring with hydrogen   143          113                                -19.8
ClC(CC1CCC1)C1CC1 + hydrogen chloride (Cl) ⇌ C1CC(CCC2CC2)C1 + chlorine (ClCl)             reverse of the chlorination of a saturated carbon                136          133                                -23.2
ClC(CC1CC1)C1CCC1 + hydrogen chloride (Cl) ⇌ C1CC(CCC2CC2)C1 + chlorine (ClCl)             reverse of the chlorination of a saturated carbon                136          131                                -23.0
methylcyclobutane (CC1CCC1) + ethylcyclopropane (CCC1CC1) ⇌ C1CC(CCC2CC2)C1 + methane (C)  reverse of the exchange of groups with methane                   -13          -5                                 0.9
CCCCCC1CCC1 ⇌ C1CC(CCC2CC2)C1 + hydrogen ([H][H])                                          reverse of the opening of the three-membered ring with hydrogen  151          119                                -20.8